# Enthalpies of isomers, computed (gas phase, 298.15 K)

## C4H7F3O2 (±0.4 kcal/mol)

isomer	relative enthalpy (kcal/mol)
COCOCC(F)(F)F	20.1
COCCOC(F)(F)F	15.7
OCCOCC(F)(F)F	15.4
CCOCOC(F)(F)F	8.3
CO[C@@](C)(O)C(F)(F)F	5.1
OCC(CO)C(F)(F)F	4.9
OCCCOC(F)(F)F	4.1
C[C@@H](CO)OC(F)(F)F	1.4
C[C@@H](O)[C@H](O)C(F)(F)F	0.0

## C3H5NOS (±0.3 kcal/mol)

isomer	relative enthalpy (kcal/mol)
C1N[C@@H]2O[C@@H]2S1	35.1
COCN=C=S	24.7
C=NC(=O)CS	19.7
OCCN=C=S	16.1
C[C@@](O)(S)C#N	14.2
N#C[C@@H](O)CS	14.1
NC(=O)[C@@H]1CS1	2.6
NC(=O)/C=C\S	0.0

## C14H19N3O2S (±0.9 kcal/mol)

isomer	relative enthalpy (kcal/mol)
NN[C@@H]1CCC[C@@H](C#CNS(=O)(=O)c2ccccc2)C1	67.7
O[C@@H](c1cccnn1)[C@@]12CO[C@@H]3CC[C@@H]3[C@@H]1CSCN2	53.0
C(=N\[C@@H]1CO[C@]23SCOCC[C@H]2C[C@@H]3C1)/c1cc[nH]n1	50.9
CC(C)[C@@]12CC[C@]1(Oc1cnncn1)[C@@H](C=O)CCS2	48.3
CN(C)[C@@H]1CCC[C@]1(C=O)CC(=O)c1nnccc1S	41.4
c1cc2c(nn1)N(C[C@@H]1SCC[C@H]3OCC[C@@H]13)COC2	38.4
CC(C)(C)c1nc(C[C@@H](/C=N/O)Cc2ccsn2)co1	37.4
C#C[C@@](CO)(Cc1ccsn1)[C@H]1CCNC[C@H]1C(N)=O	31.5
O[C@@H]([C@@H]1CNc2ccncc21)N1CC[C@H]2COS[C@H]2C1	27.4
CCOc1ccc(C)c([C@@](C)(O)c2nnc[nH]2)c1SC	22.1
CCOc1nc2c([nH]1)[C@@]1(C#N)CC[C@@H](O)C[C@@H]1CCS2	2.8
CC(C)(C)NCc1ccc2ccnc(S(N)(=O)=O)c2c1	0.0

## C9H17N4OP (±0.7 kcal/mol)

isomer	relative enthalpy (kcal/mol)
CNc1ccnnc1[P@@](CO)CN(C)C	23.0
CO[C@@H]1CCc2[nH]c([P@@](C)CNN)nc21	22.9
CNc1cc(N)nnc1O[C@@H](C)P(C)C	0.0

## C4H5N3O2 (±0.4 kcal/mol)

isomer	relative enthalpy (kcal/mol)
N#CC[C@@H]1CN1[N+](=O)[O-]	118.7
CC(=O)O/C=C\N=[N+]=[N-]	59.6
CC(=O)Oc1cnn[nH]1	33.2
COC(=O)n1cnnc1	22.4
COC(=O)c1nnc[nH]1	20.3
O=C(O)Cc1c[nH]nn1	19.1
COC(=O)c1nc[nH]n1	18.4
Nc1nc(=O)[nH]cc1O	0.0

## C11H21ClN2 (±0.2 kcal/mol)

isomer	relative enthalpy (kcal/mol)
NN[C@@]12CCCCC[C@@H]1C[C@H](Cl)CC2	3.6
NN[C@@]12CCCCC[C@@H]1C[C@@H](Cl)CC2	1.2
NN[C@@]12CCCCC[C@H]1C[C@@H](Cl)CC2	0.3
NN[C@@]12CCCCC[C@H]1C[C@H](Cl)CC2	0.0

## C8H12ClN (±0.2 kcal/mol)

isomer	relative enthalpy (kcal/mol)
C#C[C@@]1(Cl)CC[C@@H](C)[C@H]1N	2.2
C#C[C@@]1(Cl)CC[C@H](C)[C@@H]1N	1.9
C#C[C@@]1(Cl)CC[C@H](C)[C@H]1N	0.5
C#C[C@@]1(Cl)CC[C@@H](C)[C@@H]1N	0.0

## C7H13N3O (±0.5 kcal/mol)

isomer	relative enthalpy (kcal/mol)
CN(C)N1CCO[C@@H](C#N)C1	57.3
C#C[C@@H](N)C(=O)NCN(C)C	49.3
CN(C)[C@@H]1CN(C#N)CCO1	38.6
C=CN1CCN(C(N)=O)CC1	8.3
CC(C)CNC(=O)[C@@H](N)C#N	1.4
CC(C)[C@@H](N)C(=O)NCC#N	0.0